Computed positions (Å) and forces (eV/Å, ±0.009), distorted molecules. Atoms in the order of the SMILES, hydrogens last

## O=C[C@H]1CC[C@H](c2cccs2)CC1

Energy above the relaxed shape: 0.360 eV

atom x y z Fx Fy Fz
O1 3.384 0.251 -3.084 -0.031 -0.005 0.000
C2 2.267 -0.202 -3.147 0.027 -0.010 -0.016
C3 1.383 -0.480 -1.962 -0.014 0.000 0.009
C4 2.052 -0.152 -0.637 0.028 -0.006 -0.010
C5 1.110 -0.420 0.530 -0.030 -0.033 -0.003
C6 -0.200 0.362 0.383 0.041 0.119 0.008
C7 -1.118 0.158 1.548 0.008 -0.008 -0.017
C8 -1.567 1.094 2.439 -0.005 0.015 0.001
C9 -2.432 0.557 3.433 0.000 -0.012 0.000
C10 -2.627 -0.784 3.280 -0.006 -0.005 -0.002
S11 -1.761 -1.395 1.933 -0.003 0.000 0.008
C12 -0.870 0.015 -0.950 1.452 5.733 -0.046
C13 0.064 0.285 -2.124 0.040 0.169 -0.005
H14 1.813 -0.431 -4.131 0.006 0.005 0.014
H15 1.147 -1.552 -2.002 0.005 -0.014 0.001
H16 2.345 0.901 -0.644 0.003 0.003 0.002
H17 2.973 -0.727 -0.531 -0.019 0.012 -0.003
H18 0.876 -1.489 0.580 0.013 0.011 0.000
H19 1.587 -0.159 1.475 0.006 0.005 0.008
H20 0.046 1.430 0.370 0.005 0.005 0.021
H21 -1.283 2.134 2.380 0.001 0.000 -0.001
H22 -2.886 1.138 4.221 0.001 -0.001 -0.001
H23 -3.228 -1.444 3.882 -0.001 -0.002 0.001
H24 -1.114 -0.916 -0.943 -1.572 -6.031 0.053
H25 -1.793 0.586 -1.059 0.046 0.100 0.004
H26 0.283 1.357 -2.175 0.005 -0.045 -0.019
H27 -0.419 0.011 -3.064 -0.004 -0.004 -0.004

Bond to hydrogen, length, relaxed length, force on H away from its neighbour:
C2–H14 1.108 1.108 -0.016
C3–H15 1.098 1.098 0.013
C4–H16 1.093 1.093 0.004
C4–H17 1.091 1.091 -0.023
C5–H18 1.095 1.095 -0.014
C5–H19 1.090 1.090 0.011
C6–H20 1.096 1.096 0.006
C8–H21 1.080 1.080 0.000
C9–H22 1.079 1.079 -0.002
C10–H23 1.077 1.077 0.002
C12–H24 0.962 1.094 6.233
C12–H25 1.091 1.091 0.013
C13–H26 1.095 1.095 -0.042
C13–H27 1.092 1.092 0.006

## C=CC[C@@H](Br)CCc1ccncc1

Energy above the relaxed shape: 4.412 eV

atom x y z Fx Fy Fz
C1 -3.008 0.750 2.149 2.113 1.448 4.733
C2 -2.423 1.024 0.996 -3.048 -2.307 1.421
C3 -1.560 2.055 0.716 6.368 4.042 1.530
C4 -0.156 1.623 0.143 -0.335 -3.268 -1.928
Br5 1.012 3.052 -0.566 -0.788 -0.291 0.288
C6 0.714 0.704 1.038 -3.719 -0.658 3.768
C7 1.823 -0.084 0.505 3.744 1.485 -2.683
C8 1.426 -0.994 -0.619 0.578 1.205 0.448
C9 0.776 -2.100 -0.239 -3.813 -4.887 -5.756
C10 0.149 -2.922 -1.427 5.722 6.215 -0.678
N11 0.543 -2.540 -2.779 -5.756 -7.377 3.968
C12 1.114 -1.466 -3.028 1.153 1.093 5.010
C13 1.596 -0.749 -1.971 2.062 5.109 -1.387
H14 -2.507 1.287 3.184 -1.779 -1.271 -2.914
H15 -3.726 -0.033 2.380 0.181 0.177 -0.485
H16 -2.815 0.407 0.271 -0.465 -1.007 -2.329
H17 -1.178 2.566 1.664 -1.091 -0.458 -0.614
H18 -1.871 2.888 0.124 -0.747 0.182 -0.725
H19 -0.416 0.913 -0.731 0.596 1.474 0.669
H20 1.029 1.260 1.923 0.318 0.339 -0.142
H21 -0.041 -0.077 1.614 1.301 1.699 -1.681
H22 2.438 -0.661 1.213 -0.755 0.310 0.264
H23 2.592 0.673 0.065 -1.061 -1.109 0.647
H24 0.566 -2.603 0.650 0.055 0.243 1.848
H25 -0.236 -3.843 -1.236 -1.324 -2.399 0.025
H26 1.275 -1.346 -3.981 1.250 1.644 -4.938
H27 2.117 0.224 -2.383 -0.765 -1.635 1.643

Bond to hydrogen, length, relaxed length, force on H away from its neighbour:
C1–H14 1.269 1.084 -3.617
C1–H15 1.087 1.081 -0.350
C2–H16 1.030 1.085 2.421
C3–H17 1.143 1.091 -1.079
C3–H18 1.068 1.091 0.761
C4–H19 1.156 1.088 -1.546
C6–H20 1.092 1.092 0.149
C6–H21 1.230 1.095 -2.666
C7–H22 1.101 1.091 -0.414
C7–H23 1.165 1.090 -1.665
C9–H24 1.043 1.082 1.447
C10–H25 1.016 1.082 2.680
C12–H26 0.974 1.082 5.241
C13–H27 1.178 1.082 -2.263

## C=CC[C@@H](Cl)C[SiH3]

Energy above the relaxed shape: 1.599 eV

atom x y z Fx Fy Fz
C1 1.207 -0.733 -2.085 -6.263 3.621 0.008
C2 0.687 -1.291 -0.986 1.445 0.525 -1.694
C3 -0.648 -1.088 -0.459 -1.315 -2.435 1.834
C4 -0.702 -0.743 1.070 4.076 0.580 -1.258
Cl5 0.177 -2.085 2.072 -1.078 0.782 -0.735
C6 0.223 0.548 1.272 -0.591 -2.762 2.483
Si7 -0.421 2.034 0.608 -1.417 2.864 -3.470
H8 0.492 0.109 -2.653 1.580 -2.156 1.623
H9 2.076 -0.680 -2.569 3.675 -0.980 -1.149
H10 1.226 -2.055 -0.522 0.990 -0.971 0.933
H11 -1.186 -0.322 -0.969 -0.574 0.363 -0.560
H12 -1.118 -2.129 -0.554 -0.067 1.564 -0.052
H13 -1.687 -0.639 1.420 -1.099 0.014 0.649
H14 1.214 0.328 0.898 0.196 -0.142 0.033
H15 0.282 0.722 2.377 0.223 -0.228 -0.737
H16 -0.384 2.017 -1.013 -0.043 -0.024 1.826
H17 -1.849 2.236 0.959 0.047 -0.207 0.080
H18 0.229 3.322 0.969 0.213 -0.407 0.187

Bond to hydrogen, length, relaxed length, force on H away from its neighbour:
C1–H8 1.242 1.082 -3.113
C1–H9 0.996 1.080 3.712
C2–H10 1.044 1.084 1.637
C3–H11 1.066 1.093 0.818
C3–H12 1.146 1.092 -1.389
C4–H13 1.050 1.089 1.248
C6–H14 1.082 1.091 0.197
C6–H15 1.120 1.092 -0.751
Si7–H16 1.622 1.477 -1.826
Si7–H17 1.484 1.478 -0.054
Si7–H18 1.487 1.474 -0.214

## CSCO/C=C\[C@@H]1CO1

Energy above the relaxed shape: 1.232 eV

atom x y z Fx Fy Fz
C1 1.481 -1.826 1.843 -0.022 0.006 -0.040
S2 1.034 -0.361 2.791 -0.008 0.006 0.012
C3 1.502 0.886 1.585 0.012 0.005 0.014
O4 0.803 0.800 0.359 -0.144 0.051 0.034
C5 -0.533 1.058 0.447 0.413 -0.256 -0.374
C6 -1.374 0.734 -0.536 -2.346 1.550 1.983
C7 -1.175 0.083 -1.744 9.835 -2.864 0.352
C8 -1.698 0.201 -3.013 -2.097 1.021 -2.588
O9 -1.893 -0.974 -2.231 -2.165 -1.024 -0.130
H10 2.548 -1.834 1.629 0.016 0.002 -0.001
H11 0.912 -1.863 0.918 0.013 0.002 0.016
H12 1.231 -2.688 2.454 -0.004 -0.010 0.010
H13 2.552 0.785 1.326 -0.011 0.001 -0.004
H14 1.332 1.852 2.065 0.007 0.010 0.009
H15 -0.860 1.563 1.347 -0.057 -0.032 -0.035
H16 -2.416 0.997 -0.428 -0.206 0.354 0.674
H17 0.069 -0.280 -1.810 -3.100 1.231 0.294
H18 -2.541 0.881 -3.036 -0.450 -0.252 -0.506
H19 -1.184 0.049 -3.954 0.314 0.200 0.281

Bond to hydrogen, length, relaxed length, force on H away from its neighbour:
C1–H10 1.088 1.088 0.016
C1–H11 1.087 1.087 -0.020
C1–H12 1.086 1.086 0.014
C3–H13 1.086 1.086 -0.010
C3–H14 1.092 1.092 0.012
C5–H15 1.083 1.083 -0.027
C6–H16 1.080 1.080 0.352
C7–H17 1.298 1.081 -3.331
C8–H18 1.083 1.083 0.203
C8–H19 1.083 1.083 -0.123

## NCCN(C=O)CCF

Energy above the relaxed shape: 10.409 eV

atom x y z Fx Fy Fz
N1 -0.937 1.347 1.454 -2.550 3.068 3.681
C2 0.118 1.689 0.689 -16.772 17.712 -1.177
C3 1.059 1.063 0.505 19.109 -23.078 2.388
N4 0.645 -0.534 0.061 -0.404 -2.723 2.468
C5 0.513 -1.843 1.026 0.289 3.419 -5.098
O6 0.244 -2.872 0.455 0.173 0.328 1.220
C7 0.371 -0.793 -1.376 2.327 -3.399 2.891
C8 -1.006 -1.126 -1.491 -3.277 3.739 -7.862
F9 -1.725 0.089 -1.439 -0.807 2.293 2.191
H10 -1.402 2.329 1.615 0.381 -3.081 -0.108
H11 -1.538 0.790 0.953 -1.894 -1.621 -1.170
H12 0.504 2.564 1.226 0.130 1.004 -0.653
H13 -0.133 2.025 -0.444 -0.518 0.324 1.765
H14 1.398 0.423 1.660 -0.015 2.470 -2.480
H15 1.839 0.933 -0.127 2.480 1.799 -1.637
H16 0.747 -1.611 2.046 0.004 -0.026 0.682
H17 0.531 0.187 -1.707 0.672 0.789 -2.064
H18 0.933 -1.782 -1.731 -0.349 2.525 0.299
H19 -1.508 -1.705 -0.842 -1.024 -2.775 1.829
H20 -1.459 -1.020 -2.760 2.045 -2.770 2.838

Bond to hydrogen, length, relaxed length, force on H away from its neighbour:
N1–H10 1.098 1.010 -2.932
N1–H11 0.960 1.011 2.736
C2–H12 1.097 1.091 0.527
C2–H13 1.208 1.094 -1.458
C3–H14 1.363 1.089 -3.264
C3–H15 1.012 1.093 2.702
C5–H16 1.072 1.098 0.644
C7–H17 1.047 1.090 1.494
C7–H18 1.192 1.091 -2.349
C8–H19 1.004 1.086 3.294
C8–H20 1.352 1.089 -3.567

## COCCN(C=O)CC#N

Energy above the relaxed shape: 0.384 eV

atom x y z Fx Fy Fz
C1 -0.135 2.713 0.173 2.240 0.162 -1.072
O2 0.378 1.484 -0.384 0.717 1.680 0.937
C3 -0.629 0.721 -0.922 0.092 -0.272 -0.506
C4 -0.020 -0.585 -1.299 0.240 -2.180 0.110
N5 0.222 -1.481 -0.137 0.015 0.772 -0.868
C6 -0.442 -2.668 0.035 0.313 2.731 -3.599
O7 -0.267 -3.376 0.938 0.269 -2.879 3.647
C8 1.126 -1.058 0.899 -0.695 1.679 0.205
C9 0.391 -0.223 1.920 -0.210 0.521 0.889
N10 -0.168 0.428 2.719 0.788 -0.991 -1.266
H11 -0.745 2.502 0.992 -1.255 -0.366 1.249
H12 -0.644 3.292 -0.598 -0.107 -0.004 0.023
H13 0.737 3.292 0.555 -0.588 -0.472 -0.453
H14 -0.989 1.169 -1.828 -0.503 0.484 -0.673
H15 -1.447 0.624 -0.227 -0.480 -0.318 0.300
H16 -0.694 -1.164 -1.964 0.323 0.448 0.302
H17 0.948 -0.459 -1.840 -0.718 0.203 0.373
H18 -1.042 -2.902 -0.848 -0.451 -0.079 -0.091
H19 1.926 -0.422 0.488 -0.342 -0.342 0.075
H20 1.528 -1.905 1.395 0.351 -0.776 0.417

Bond to hydrogen, length, relaxed length, force on H away from its neighbour:
C1–H11 1.043 1.093 1.789
C1–H12 1.090 1.093 0.032
C1–H13 1.114 1.085 -0.861
C3–H14 1.073 1.096 0.939
C3–H15 1.078 1.097 0.586
C4–H16 1.110 1.089 -0.611
C4–H17 1.116 1.093 -0.781
C6–H18 1.093 1.100 0.338
C8–H19 1.102 1.087 -0.474
C8–H20 1.061 1.090 0.948

## CS/C(C)=C/C(F)F

Energy above the relaxed shape: 1.745 eV

atom x y z Fx Fy Fz
C1 -1.491 -2.073 -0.541 -3.569 -1.901 -2.253
S2 -1.078 -1.253 0.983 -0.234 -1.514 -0.997
C3 -0.057 -0.043 0.281 1.139 -3.004 -1.474
C4 0.961 -0.407 -0.876 1.501 -1.043 7.249
C5 -0.085 0.981 1.046 2.776 6.582 0.349
C6 0.900 2.225 0.862 -0.096 -2.862 -2.610
F7 0.238 3.320 0.447 -0.503 0.335 -0.172
F8 1.464 2.520 1.998 0.787 0.469 2.082
H9 -0.775 -2.674 -1.129 0.532 0.644 0.793
H10 -1.984 -1.352 -1.338 0.824 -1.226 1.758
H11 -2.308 -2.941 -0.355 1.521 2.226 -0.054
H12 1.522 -1.376 -0.481 -0.996 2.067 -1.019
H13 1.608 0.424 -0.945 0.776 0.495 -0.688
H14 0.406 -0.627 -1.645 -2.419 -1.030 -4.523
H15 -0.770 1.269 1.801 -0.864 -0.565 0.668
H16 1.735 2.016 0.109 -1.177 0.328 0.891

Bond to hydrogen, length, relaxed length, force on H away from its neighbour:
C1–H9 1.104 1.087 -0.428
C1–H10 1.182 1.087 -2.276
C1–H11 1.206 1.088 -2.640
C4–H12 1.187 1.090 -2.497
C4–H13 1.055 1.085 0.910
C4–H14 0.974 1.089 5.184
C5–H15 1.059 1.083 0.881
C6–H16 1.144 1.086 -1.506

## C=C[C@@H](S/C=C/S(C)(=O)=O)c1cccs1

Energy above the relaxed shape: 2.747 eV

atom x y z Fx Fy Fz
C1 -0.731 -1.975 -1.362 -6.867 -5.376 0.134
C2 0.219 -1.173 -1.376 3.072 5.126 0.305
C3 0.033 0.339 -1.276 1.675 -0.012 -1.209
S4 0.720 1.010 0.299 -0.269 -0.359 -0.717
C5 -0.292 0.094 1.312 -0.857 -0.518 4.008
C6 -0.317 0.238 2.710 0.666 2.952 -1.894
S7 -1.539 -0.613 3.636 11.023 1.211 5.582
C8 -0.303 -1.759 4.686 -2.596 3.860 -0.309
O9 -2.183 -1.395 2.784 -6.147 -5.361 -6.094
O10 -1.989 0.192 4.661 -2.874 2.855 2.080
C11 0.772 1.094 -2.424 -2.448 -1.457 2.823
C12 0.166 1.880 -3.326 -2.154 0.775 -1.087
C13 1.151 2.382 -4.240 -3.438 2.854 -2.286
C14 2.371 1.985 -3.961 2.813 -0.147 0.526
S15 2.426 1.026 -2.545 1.429 -0.372 -0.349
H16 -1.840 -1.714 -1.283 1.675 0.096 -0.166
H17 -0.630 -3.091 -1.407 0.296 1.209 0.012
H18 1.196 -1.532 -1.387 1.674 -0.321 -0.158
H19 -1.015 0.577 -1.311 -0.384 0.186 -0.059
H20 -0.993 -0.682 0.962 0.615 0.484 -0.397
H21 0.222 1.174 3.204 -1.089 -2.378 -0.838
H22 0.289 -1.055 5.266 0.142 -0.212 -0.229
H23 -0.963 -2.289 5.301 -0.816 -0.966 0.921
H24 0.170 -2.316 3.990 1.831 -1.880 -1.860
H25 -0.986 2.073 -3.341 2.479 -0.364 -0.095
H26 0.899 3.168 -5.064 0.556 -1.742 1.535
H27 3.295 2.337 -4.386 -0.009 -0.145 -0.178

Bond to hydrogen, length, relaxed length, force on H away from its neighbour:
C1–H16 1.142 1.082 -1.616
C1–H17 1.121 1.080 -1.177
C2–H18 1.041 1.084 1.684
C3–H19 1.075 1.090 0.417
C5–H20 1.103 1.085 -0.606
C6–H21 1.188 1.080 -2.717
C8–H22 1.087 1.088 -0.182
C8–H23 1.046 1.087 1.545
C8–H24 1.009 1.085 3.179
C12–H25 1.168 1.080 -2.504
C13–H26 1.166 1.079 -2.379
C14–H27 1.076 1.076 0.015